Computed geometry (gas phase, Å, at the energy minimum)

28
C9H15NO3
H 3.1548 -0.8670 -1.6711
H -1.1622 1.9932 -0.3150
C -2.3466 -1.4852 1.0230
H 0.9954 -0.1289 2.3942
H 4.5885 0.2853 -1.4967
H -1.2677 -2.1765 2.7147
H -2.9223 -1.6838 3.0550
H -1.6627 -0.4518 2.8099
C -1.8881 -0.4541 -1.1153
C 3.5300 0.1057 -1.3802
C 2.7120 1.0427 -0.9096
H 2.4633 -0.2307 1.4006
C 1.3735 -0.2262 1.3802
N -1.7821 -0.4852 0.2707
C -2.0277 -1.4274 2.4954
O -3.0342 -2.3600 0.5363
H -1.1594 0.1735 0.7137
C -1.4390 0.5501 -1.8785
O 0.8726 0.8785 0.6469
O 0.5962 1.8504 -1.3936
H -1.5293 0.4464 -2.9500
H 0.9460 -0.1613 -1.1199
C 1.2448 0.8233 -0.7315
C -0.8374 1.8081 -1.3396
H -2.3704 -1.3278 -1.5273
H -1.1436 2.6576 -1.9443
H 3.0711 2.0223 -0.6198
H 1.0244 -1.1713 0.9517

Structure: C=C[C@@H](OC)OC/C=C\NC(C)=O